Isomers of C4H7F3O3 (calculated, isolated molecules, 298.15 K, ±0.5 kcal/mol)

{"isomer": "OCCC(O)(O)C(F)(F)F", "relative_enthalpy_kcal_per_mol": 0.0}
{"isomer": "CO[C@](O)(CO)C(F)(F)F", "relative_enthalpy_kcal_per_mol": 14.3}